Calculated geometry and vibrations (isolated molecules, Å, at the energy minimum)

CO[C@H]1C[C@H]2CN[C@@H](Cl)[C@H]3CCC[C@]23N1, C11H19ClN2O:

34
C11H19ClN2O
C 0.61 0.42 0.18
H 2.20 0.07 -1.26
N -0.35 -0.55 0.72
H 0.79 -0.87 -2.99
C 1.52 0.97 1.30
H -1.15 2.60 -1.91
H 1.46 -2.57 -1.04
C 1.41 -1.76 -0.32
C 0.28 -0.43 -2.13
H -0.64 -0.35 1.66
C -0.52 2.36 0.99
O -0.75 -2.74 -0.13
H -2.59 -3.57 -0.01
C -1.99 -2.84 0.53
H 2.30 -1.79 0.31
H 1.87 0.19 1.97
H -1.86 -3.18 1.57
H -0.66 3.44 0.91
H 0.37 -2.37 1.53
C -0.89 1.62 -1.53
C -0.02 1.73 -0.29
C 1.25 -0.38 -0.95
H 2.38 1.47 0.86
H 0.17 1.57 2.92
H 1.17 2.87 2.32
Cl -2.56 0.91 -1.15
H -1.47 1.92 1.28
N -0.17 0.90 -2.52
C 0.60 2.00 2.01
H -0.69 0.87 -3.38
H -2.51 -1.87 0.53
H 0.83 2.33 -0.65
C 0.16 -1.90 0.55
H -0.56 -1.08 -1.88

Frequencies (harmonic, cm-1): 54, 90, 113, 121, 141, 176, 206, 213, 221, 254, 300, 336, 366, 405, 440, 456, 481, 512, 530, 580, 601, 627, 708, 721, 775, 799, 801, 836, 848, 900, 909, 924, 967, 988, 992, 1000, 1020, 1029, 1039, 1080, 1104, 1120, 1132, 1141, 1152, 1169, 1183, 1185, 1204, 1218, 1232, 1253, 1255, 1263, 1283, 1293, 1302, 1318, 1326, 1334, 1336, 1350, 1379, 1389, 1396, 1406, 1438, 1464, 1473, 1488, 1494, 1495, 1504, 1506, 1514, 1524, 1526, 2974, 2987, 3002, 3041, 3043, 3058, 3064, 3068, 3073, 3075, 3093, 3098, 3104, 3118, 3121, 3124, 3141, 3563, 3571
Zero-point energy: 790 kJ/mol
Entropy at 298.15 K (vibrations below 60 cm^-1 counted as 60): 480.2 J/(mol K)
Rotational constants (GHz): 0.657, 0.554, 0.455

CO[C@H]1C[C@H]2CNC[C@H](C(=O)Oc3cnccn3)C[C@@H]21, C14H19N3O3:

39
C14H19N3O3
O 1.66 -0.58 2.42
C 0.52 -0.35 0.36
H -2.41 -0.03 -1.14
H -3.08 0.24 -3.52
C 2.68 0.97 3.97
C -0.41 0.16 -1.91
O -0.13 1.43 -4.02
H -2.71 -2.36 -1.12
C -0.54 -1.45 0.57
H 2.97 0.67 7.18
H -1.58 1.62 -5.49
H 1.70 -1.42 6.67
H 0.97 1.40 -0.81
C -1.02 1.05 -3.00
N 3.04 1.29 5.21
C 2.68 0.42 6.17
C 1.98 -0.73 5.89
C -2.06 -0.05 -3.27
H -0.66 1.36 -0.17
H -1.55 -2.62 -2.43
H -1.49 -0.99 0.84
C -1.73 -2.05 -1.52
H 2.94 1.64 3.17
N 1.61 -1.06 4.64
C 0.84 0.26 1.71
C 0.11 0.74 -0.62
H -0.03 2.44 -5.76
N -0.64 -2.32 -0.59
H 0.32 -0.49 -2.39
H -0.22 -2.06 1.42
H 1.42 -0.86 0.01
H -1.19 3.11 -4.59
C -1.77 -0.57 -1.85
C -0.77 2.19 -5.01
H -1.49 1.94 -2.56
H -1.68 -0.74 -4.02
C 1.97 -0.21 3.71
O 0.41 1.29 2.15
H -0.68 -3.29 -0.30

Frequencies (harmonic, cm-1): 16, 27, 38, 49, 71, 93, 96, 125, 148, 173, 200, 220, 232, 256, 292, 318, 342, 362, 426, 432, 435, 440, 465, 510, 527, 541, 606, 619, 655, 702, 725, 756, 789, 808, 846, 874, 880, 890, 900, 930, 944, 970, 981, 988, 991, 1030, 1032, 1058, 1079, 1080, 1103, 1117, 1125, 1139, 1151, 1167, 1179, 1186, 1190, 1198, 1210, 1212, 1225, 1235, 1258, 1269, 1274, 1282, 1297, 1312, 1321, 1322, 1332, 1359, 1380, 1389, 1401, 1426, 1434, 1437, 1480, 1490, 1496, 1498, 1501, 1506, 1507, 1516, 1520, 1589, 1625, 1814, 2966, 2980, 2989, 2997, 3033, 3039, 3053, 3056, 3059, 3064, 3070, 3085, 3091, 3127, 3141, 3188, 3202, 3206, 3568
Zero-point energy: 857 kJ/mol
Entropy at 298.15 K (vibrations below 60 cm^-1 counted as 60): 579.1 J/(mol K)
Rotational constants (GHz): 0.895, 0.135, 0.121